Reaction enthalpies from bond strengths, computed (gas phase, 298.15 K, bond dissociation enthalpies in kcal/mol, ±0.5 kcal/mol)

C=CC(N=C=O)C(=C)C + CCl → C + C=CC(N=C=O)C(=C)CCl
Broken: H-C in C=CC(N=C=O)C(=C)C 89.0, C-Cl in CCl 83.6
Formed: H-C in C 104.7, C-Cl in C=CC(N=C=O)C(=C)CCl 71.3
ΔH = 172.6 - 176.0 = -3.4 kcal/mol